## Bond lengths and angles (computed, gas phase, atoms numbered as in the SMILES, hydrogens last)

### N#C[C@@H](O)C(=O)OCBr

bond: length (Å)
N1#C2: 1.155
C2-C3: 1.478
C3-O4: 1.391
C3-C5: 1.526
C5=O6: 1.198
C5-O7: 1.337
O7-C8: 1.412
C8-Br9: 1.932

angle: value (degrees)
N1-C2-C3: 179.5
C2-C3-O4: 111.9
C2-C3-C5: 109.0
O4-C3-C5: 110.2
C3-C5-O6: 122.4
C3-C5-O7: 111.5
O6-C5-O7: 126.1
C5-O7-C8: 115.8
O7-C8-Br9: 110.9

### CN(CP(C)C)c1ccncn1

bond: length (Å)
C1-N2: 1.447
N2-C3: 1.452
C3-P4: 1.858
P4-C5: 1.834
P4-C6: 1.836
N2-C7: 1.356
C7:C8: 1.412
C8:C9: 1.376
C9:N10: 1.343
N10:C11: 1.328
C11:N12: 1.330
N12:C7: 1.344

angle: value (degrees)
C1-N2-C3: 117.9
C1-N2-C7: 120.4
C3-N2-C7: 121.5
N2-C3-P4: 111.9
C3-P4-C5: 98.8
C3-P4-C6: 97.3
C5-P4-C6: 99.8
N2-C7-C8: 121.8
N2-C7-N12: 118.1
C8-C7-N12: 120.1
C7-C8-C9: 116.9
C8-C9-N10: 123.7
C9-N10-C11: 114.2
N10-C11-N12: 128.3

### CC#C/C=C\N(C)CCC(=O)O

bond: length (Å)
C1-C2: 1.460
C2#C3: 1.211
C3-C4: 1.422
C4=C5: 1.355
C5-N6: 1.373
N6-C7: 1.449
N6-C8: 1.450
C8-C9: 1.525
C9-C10: 1.500
C10=O11: 1.204
C10-O12: 1.349

angle: value (degrees)
C1-C2-C3: 177.5
C2-C3-C4: 177.8
C3-C4-C5: 128.6
C4-C5-N6: 131.0
C5-N6-C7: 116.8
C5-N6-C8: 120.3
C7-N6-C8: 115.6
N6-C8-C9: 112.7
C8-C9-C10: 112.0
C9-C10-O11: 126.0
C9-C10-O12: 111.6
O11-C10-O12: 122.3

### C=C(/C=C\CN)[S@@](C)=O

bond: length (Å)
C1=C2: 1.334
C2-C3: 1.463
C3=C4: 1.340
C4-C5: 1.495
C5-N6: 1.463
C2-S7: 1.798
S7-C8: 1.800
S7=O9: 1.480

angle: value (degrees)
C1-C2-C3: 128.4
C1-C2-S7: 116.4
C3-C2-S7: 115.1
C2-C3-C4: 126.2
C3-C4-C5: 127.0
C4-C5-N6: 109.2
C2-S7-C8: 95.8
C2-S7-O9: 107.8
C8-S7-O9: 106.4

### CN(/C=C/S(C)(=O)=O)CCCO

bond: length (Å)
C1-N2: 1.447
N2-C3: 1.349
C3=C4: 1.354
C4-S5: 1.719
S5-C6: 1.768
S5=O7: 1.438
S5=O8: 1.439
N2-C9: 1.452
C9-C10: 1.528
C10-C11: 1.514
C11-O12: 1.422

angle: value (degrees)
C1-N2-C3: 120.2
C1-N2-C9: 117.0
C3-N2-C9: 121.9
N2-C3-C4: 127.3
C3-C4-S5: 118.6
C4-S5-C6: 105.6
C4-S5-O7: 109.3
C4-S5-O8: 107.7
C6-S5-O7: 107.2
C6-S5-O8: 106.4
O7-S5-O8: 119.8
N2-C9-C10: 113.6
C9-C10-C11: 113.8
C10-C11-O12: 108.1

### CN(/C=C\S(C)(=O)=O)CCCO

bond: length (Å)
C1-N2: 1.449
N2-C3: 1.343
C3=C4: 1.364
C4-S5: 1.726
S5-C6: 1.771
S5=O7: 1.434
S5=O8: 1.445
N2-C9: 1.451
C9-C10: 1.522
C10-C11: 1.522
C11-O12: 1.415

angle: value (degrees)
C1-N2-C3: 119.5
C1-N2-C9: 115.5
C3-N2-C9: 125.0
N2-C3-C4: 134.8
C3-C4-S5: 133.2
C4-S5-C6: 107.9
C4-S5-O7: 106.1
C4-S5-O8: 110.5
C6-S5-O7: 106.3
C6-S5-O8: 106.8
O7-S5-O8: 118.8
N2-C9-C10: 114.0
C9-C10-C11: 111.1
C10-C11-O12: 112.6